Calculated electron affinities of radicals (isolated molecules, 298.15 K, machine-learned potential, ±2 kJ/mol):

| radical | anion | electron affinity (kJ/mol) |
| --- | --- | --- |
| CC(C)CC=CC(=O)[CH]N | CC(C)CC=CC(=O)[CH-]N | 124 |
| CC(C)CC=CC(=O)C[NH] | CC(C)CC=CC(=O)C[NH-] | 135 |
| CC(C)CC=CC(=O)[CH]N(C)C | CC(C)CC=CC(=O)[CH-]N(C)C | 126 |
| CC(C)CC=CC(=O)[CH]O | CC(C)CC=CC(=O)[CH-]O | 159 |
| CC(C)CC=CC(=O)C[O] | CC(C)CC=CC(=O)C[O-] | 224 |